Electron affinities of radicals, calculated (gas phase, 298.15 K, ±0.02 eV):

radical	anion	electron affinity (eV)
[O]CC#CCC(F)(F)F	[O-]CC#CCC(F)(F)F	2.298